**Proton affinities of CN(C)C1CC(C(=O)O)CCC1=O (calculated, isolated molecules, 298.15 K, machine-learned potential, ±0.6 kcal/mol)**

ion formed: atom; proton affinity (kcal/mol)
C[NH+](C)C1CC(C(=O)O)CCC1=O: N; 234.0